## Conformers, calculated (gas phase, atoms numbered as in the SMILES, hydrogens last, from a machine-learned potential, ±0.4 kJ/mol)

### NC(=O)/C=C\C(=O)OCOC(F)(F)F

| conformer | shape | ΔE (kJ/mol) |
| --- | --- | --- |
| 1 | H15-N1-C2-O3 175°; N1-C2-C4-C5 12°; C4-C5-C6-O7 -8°; C5-C6-O8-C9 178°; C6-O8-C9-O10 -80°; hydrogen bond N1-H···O7 1.83 Å | 0.0 |
| 2 | H15-N1-C2-O3 -179°; N1-C2-C4-C5 0°; C4-C5-C6-O7 -2°; C5-C6-O8-C9 -180°; C6-O8-C9-O10 -178°; hydrogen bond N1-H···O7 1.82 Å | 4.6 |
| 3 | H15-N1-C2-O3 175°; N1-C2-C4-C5 7°; C4-C5-C6-O7 -2°; C5-C6-O8-C9 177°; C6-O8-C9-O10 -81°; hydrogen bond N1-H···O7 1.83 Å | 5.8 |
| 4 | H15-N1-C2-O3 179°; N1-C2-C4-C5 177°; C4-C5-C6-O7 102°; C5-C6-O8-C9 177°; C6-O8-C9-O10 110° | 12.2 |

### C[S@](=O)COC(=N)COc1ccccc1

| conformer | shape | ΔE (kJ/mol) |
| --- | --- | --- |
| 1 | C1-S2-C4-O5 -169°; S2-C4-O5-C6 83°; C4-O5-C6-N7 2°; O5-C6-C8-O9 -177°; C6-C8-O9-C10 -180° | 0.0 |
| 2 | C1-S2-C4-O5 -66°; S2-C4-O5-C6 -179°; C4-O5-C6-N7 -1°; O5-C6-C8-O9 178°; C6-C8-O9-C10 178° | 4.0 |
| 3 | C1-S2-C4-O5 -177°; S2-C4-O5-C6 -180°; C4-O5-C6-N7 -3°; O5-C6-C8-O9 177°; C6-C8-O9-C10 179° | 4.6 |
| 4 | C1-S2-C4-O5 -177°; S2-C4-O5-C6 -163°; C4-O5-C6-N7 -4°; O5-C6-C8-O9 -169°; C6-C8-O9-C10 79° | 4.6 |
| 5 | C1-S2-C4-O5 53°; S2-C4-O5-C6 170°; C4-O5-C6-N7 3°; O5-C6-C8-O9 177°; C6-C8-O9-C10 -82° | 4.8 |

### O=C(Nc1cccc2cnncc12)c1[nH]nc2c1CCCCC2

| conformer | shape | ΔE (kJ/mol) |
| --- | --- | --- |
| 1 | O1-C2-N3-C4 3°; C2-N3-C4-C5 4°; O1-C2-C14-N15 17° | 0.0 |
| 2 | O1-C2-N3-C4 -2°; C2-N3-C4-C5 -8°; O1-C2-C14-N15 -16° | 0.2 |
| 3 | O1-C2-N3-C4 0°; C2-N3-C4-C5 0°; O1-C2-C14-N15 10° | 3.7 |
| 4 | O1-C2-N3-C4 7°; C2-N3-C4-C5 120°; O1-C2-C14-N15 -11° | 9.2 |
| 5 | O1-C2-N3-C4 145°; C2-N3-C4-C5 -33°; O1-C2-C14-N15 -31° | 9.6 |

### FC[C@H](Br)C1CCC1

| conformer | shape | ΔE (kJ/mol) |
| --- | --- | --- |
| 1 | F1-C2-C3-Br4 -176°; C2-C3-C5-C6 -177° | 0.0 |
| 2 | F1-C2-C3-Br4 -65°; C2-C3-C5-C6 -69° | 3.3 |
| 3 | F1-C2-C3-Br4 -175°; C2-C3-C5-C6 -79° | 6.1 |
| 4 | F1-C2-C3-Br4 -63°; C2-C3-C5-C6 65° | 6.7 |
| 5 | F1-C2-C3-Br4 -171°; C2-C3-C5-C6 46° | 9.8 |

### O=C(Nc1cocn1)NS(=O)(=O)c1cc(Cl)c(F)cn1

| conformer | shape | ΔE (kJ/mol) |
| --- | --- | --- |
| 1 | O1-C2-N3-C4 2°; C2-N3-C4-C5 -2°; O1-C2-N9-S10 -150°; C2-N9-S10-O11 -53°; N9-S10-C13-C14 -129°; hydrogen bond N3-H···O11 2.03 Å | 0.0 |
| 2 | O1-C2-N3-C4 6°; C2-N3-C4-C5 -5°; O1-C2-N9-S10 -153°; C2-N9-S10-O11 -42°; N9-S10-C13-C14 127°; hydrogen bond N3-H···O11 2.00 Å | 1.2 |
| 3 | O1-C2-N3-C4 5°; C2-N3-C4-C5 -5°; O1-C2-N9-S10 -154°; C2-N9-S10-O11 -173°; N9-S10-C13-C14 125°; hydrogen bond N3-H···O12 2.00 Å | 1.2 |
| 4 | O1-C2-N3-C4 -3°; C2-N3-C4-C5 -3°; O1-C2-N9-S10 143°; C2-N9-S10-O11 -20°; N9-S10-C13-C14 119°; hydrogen bond N3-H···N20 2.03 Å | 3.1 |
| 5 | O1-C2-N3-C4 -1°; C2-N3-C4-C5 0°; O1-C2-N9-S10 4°; C2-N9-S10-O11 -61°; N9-S10-C13-C14 -128° | 15.8 |

### OC[C@@H]1CC[C@H](c2ccccc2)CC1

| conformer | shape | ΔE (kJ/mol) |
| --- | --- | --- |
| 1 | H15-O1-C2-C3 59°; O1-C2-C3-C4 -177°; C5-C6-C7-C8 -63°; C2 on C3 axial; C7 on C6 equatorial | 0.0 |
| 2 | H15-O1-C2-C3 -69°; O1-C2-C3-C4 -173°; C5-C6-C7-C8 -62°; C2 on C3 axial; C7 on C6 equatorial | 1.4 |
| 3 | H15-O1-C2-C3 -179°; O1-C2-C3-C4 64°; C5-C6-C7-C8 118°; C2 on C3 axial; C7 on C6 equatorial | 5.1 |
| 4 | H15-O1-C2-C3 -77°; O1-C2-C3-C4 63°; C5-C6-C7-C8 -66°; C2 on C3 axial; C7 on C6 equatorial | 8.7 |
| 5 | H15-O1-C2-C3 178°; O1-C2-C3-C4 -66°; C5-C6-C7-C8 -69° | 18.4 |